Calculated geometry of CS(=O)(=O)[C@H]1CN[C@@H]2NCC[C@@H]21, C7H14N2O2S (isolated molecules, Å, at the energy minimum):

Rotational constants (GHz): 1.729, 0.591, 0.532

26
CS(=O)(=O)[C@H]1CN[C@@H]2NCC[C@@H]21
C -1.97 1.30 1.66
S -2.24 1.10 -0.07
O -3.17 0.02 -0.25
O -2.53 2.39 -0.62
C -0.69 0.55 -0.78
C 0.46 1.54 -0.59
N 0.99 1.13 0.71
C 1.03 -0.32 0.71
N 2.20 -0.90 0.04
C 1.75 -2.14 -0.58
C 0.44 -1.71 -1.22
C -0.16 -0.76 -0.17
H -2.94 1.62 2.05
H -1.20 2.04 1.83
H -1.69 0.34 2.10
H -0.98 0.44 -1.82
H 1.17 1.40 -1.41
H 0.13 2.57 -0.58
H 1.91 1.53 0.89
H 0.94 -0.68 1.74
H 2.96 -1.05 0.69
H 1.57 -2.94 0.15
H 2.49 -2.50 -1.30
H -0.22 -2.54 -1.45
H 0.66 -1.17 -2.14
H -0.93 -1.27 0.40